# Calculated electron affinities of radicals (isolated molecules, 298.15 K, ±0.7 kcal/mol)

radical: anion | electron affinity (kcal/mol)
- CCOC([NH])C1CCCC(Cl)CC1: CCOC([NH-])C1CCCC(Cl)CC1 | 37.0
- CCOC([N]C1CSCCC1SC)c1cnoc1: CCOC([N-]C1CSCCC1SC)c1cnoc1 | 49.3
- CCOC(C[O])c1ncco1: CCOC(C[O-])c1ncco1 | 51.9
- CCOC(N[O])c1nc(C#N)nc(Oc2cc(F)ncc2O)n1: CCOC(N[O-])c1nc(C#N)nc(Oc2cc(F)ncc2O)n1 | 54.4
- CCOC(N)(C[O])Cc1nsc(O)n1: CCOC(N)(C[O-])Cc1nsc(O)n1 | 56.4
- CCOC(O)C1([NH])CCCCC1(CO)S(C)(=O)=O: CCOC(O)C1([NH-])CCCCC1(CO)S(C)(=O)=O | 59.7
- CCOC([N]O)c1nc(C#N)nc(Oc2cc(F)ncc2O)n1: CCOC([N-]O)c1nc(C#N)nc(Oc2cc(F)ncc2O)n1 | 60.9
- [CH2]S(=O)(=O)C1(CO)CCCCC1(N)C(O)OCC: [CH2-]S(=O)(=O)C1(CO)CCCCC1(N)C(O)OCC | 65.4
- CCOC(C)c1ncc(C#CC2=CC=N[N]2)cc1COC: CCOC(C)c1ncc(C#Cc2ccn[n-]2)cc1COC | 75.2
- CCOC([O])C1(N)CCCCC1(CO)S(C)(=O)=O: CCOC([O-])C1(N)CCCCC1(CO)S(C)(=O)=O | 79.2
- CCOC(NO)c1nc(C#N)nc(Oc2cc(F)ncc2[O])n1: CCOC(NO)c1nc(C#N)nc(Oc2cc(F)ncc2[O-])n1 | 79.8
- CCOC(OC1(C#N)CC1N(C)C)B([O])O: CCOC(OC1(C#N)CC1N(C)C)B([O-])O | 81.6
- CCOC(N)(CO)Cc1nsc([O])n1: CCOC(N)(CO)Cc1nsc([O-])n1 | 83.3
- CCOC(C)OC1CC1(F)SC1=NC=N[N]1: CCOC(C)OC1CC1(F)Sc1ncn[n-]1 | 83.6
- CCOC(F)(F)Sc1nc([N+](=O)[O-])c([N+](=O)[O-])nc1S([NH])(=O)=O: CCOC(F)(F)Sc1nc([N+](=O)[O-])c([N+](=O)[O-])nc1S([NH-])(=O)=O | 103.7